Bonds broken and formed, computed (gas phase, 298.15 K, bond dissociation enthalpies in kcal/mol, ±0.5 kcal/mol)

C#CCN(C)C(=O)CBr + methane, C -> ethane, CC + C#CCNC(=O)CBr; broken C-N in C#CCN(C)C(=O)CBr 90.2, C-H in methane, C 104.7; formed C-C in ethane, CC 90.0, N-H in C#CCNC(=O)CBr 110.2; ΔH 194.9 - 200.2 = -5.3 kcal/mol

C#CCN(C)C(=O)CC(=O)OC + water, O -> methanol, CO + C#CCNC(=O)CC(=O)OC; broken C-N in C#CCN(C)C(=O)CC(=O)OC 89.1, O-H in water, O 118.6; formed C-O in methanol, CO 91.8, N-H in C#CCNC(=O)CC(=O)OC 109.5; ΔH 207.7 - 201.3 = 6.4 kcal/mol

C#CCN(C)C(=O)CC=C + chloromethane, CCl -> propene, C=CC + C#CCN(C)C(=O)CCl; broken C-C in C#CCN(C)C(=O)CC=C 97.1, C-Cl in chloromethane, CCl 83.6; formed C-C in propene, C=CC 101.1, C-Cl in C#CCN(C)C(=O)CCl 78.5; ΔH 180.7 - 179.6 = 1.1 kcal/mol